Interaction energies of N#CCC#N and C=C (ethylene), C···C, calculated (isolated molecules, molecules kept rigid in the shapes that they have in contact, zero with the same shapes far apart, from a machine-learned potential, ±0.1 kcal/mol)

distance (Å): interaction energy (kcal/mol)
- 2.94: -1.8
- 3.14: -3.2
- 3.34: -3.5
- 3.54: -3.3
- 3.74: -2.9
- 4.04: -2.3
- 4.34: -1.7
- 4.84: -1.1
- 5.34: -0.7
- 6.34: -0.3
- 7.34: -0.1
- 9.34: 0.0